**Computed reaction energies (gas phase, 298.15 K, from a machine-learned potential, ±0.7 kcal/mol)**

reaction,type,ΔH (kcal/mol),Gibbs energy of reaction (kcal/mol)
C#Cc1coc(C(C)C)n1 + chlorine (ClCl) -> C#Cc1coc(C(C)CCl)n1 + hydrogen chloride (Cl),chlorination of a saturated carbon,-28.1,-27.6
C#Cc1coc(C(F)(F)F)n1 + methane (C) -> C#Cc1coc(C)n1 + fluoroform (FC(F)F),exchange of groups with methane,-5.6,-7.5